**Computed isomers (isolated molecules, 298.15 K)**

C17H26ClN3S (±1.3 kJ/mol):

| isomer | enthalpy above the lowest of these (kJ/mol) |
| --- | --- |
| C=C(Cl)[C@@]1(C(C)(C)C)[C@@H](Cc2nncc(C)c2S)CC[C@@H]1N | 0.0 |
| C=C(Cl)[C@@]1(C(C)(C)C)[C@H](Cc2nncc(C)c2S)CC[C@H]1N | 4.0 |
| C=C(Cl)[C@@]1(C(C)(C)C)[C@@H](Cc2nncc(C)c2S)CC[C@H]1N | 6.9 |
| C=C(Cl)[C@@]1(C(C)(C)C)[C@H](Cc2nncc(C)c2S)CC[C@@H]1N | 17.5 |

C21H33NO2 (±1.4 kJ/mol):

| isomer | enthalpy above the lowest of these (kJ/mol) |
| --- | --- |
| C=C[C@@H]1[C@@H]2[C@H](O)CCCC[C@]2(CO)CC[C@@H]1C#C[C@H]1CC[C@@H](N)C1 | 0.0 |
| C=C[C@@H]1[C@@H]2[C@H](O)CCCC[C@]2(CO)CC[C@H]1C#C[C@@H]1CC[C@H](N)C1 | 5.2 |
| C=C[C@@H]1[C@@H]2[C@@H](O)CCCC[C@@]2(CO)CC[C@@H]1C#C[C@@H]1CC[C@@H](N)C1 | 10.3 |
| C=C[C@@H]1[C@@H]2[C@H](O)CCCC[C@@]2(CO)CC[C@@H]1C#C[C@H]1CC[C@@H](N)C1 | 16.8 |

C8H7BrO (±0.8 kJ/mol):

| isomer | enthalpy above the lowest of these (kJ/mol) |
| --- | --- |
| C#CC/C(=C\C=C)C(=O)Br | 0.0 |
| C#CC/C(=C/C=C)C(=O)Br | 6.3 |

C8H10Cl2N6O4Si (±1.3 kJ/mol):

| isomer | enthalpy above the lowest of these (kJ/mol) |
| --- | --- |
| C[Si@@](CCl)(COc1nnn[nH]1)[C@H](Cl)C(=O)Oc1ncno1 | 0.0 |
| C[Si@@](CCl)(COc1nnn[nH]1)[C@@H](Cl)C(=O)Oc1ncno1 | 7.9 |

C6H13N3S (±1.9 kJ/mol):

| isomer | enthalpy above the lowest of these (kJ/mol) |
| --- | --- |
| C=C(C)NC(=S)NN(C)C | 0.0 |
| C=CCNC(=S)NN(C)C | 15.2 |
| CN(C)NC(=S)NC1CC1 | 42.8 |

C10H10F3O2P (±3 kJ/mol):

| isomer | enthalpy above the lowest of these (kJ/mol) |
| --- | --- |
| COC(=O)[P@@H]Cc1ccc(C(F)(F)F)cc1 | 0.0 |
| CP(C)c1cc(OC(F)(F)F)ccc1C=O | 21.8 |